Electron affinities of radicals (computed, gas phase, 298.15 K, from a machine-learned potential, ±0.4 kcal/mol)

radical	anion	electron affinity (kcal/mol)
[NH]C1CCN(O)C1	[NH-]C1CCN(O)C1	36.1
NC1CCN([O])C1	NC1CCN([O-])C1	15.8